# Calculated isomers (gas phase, 298.15 K, machine-learned potential, ±0.9 kJ/mol)

## C6H12N2OS

isomer: enthalpy above the lowest of these (kJ/mol)
- C/N=C(\CNC(C)=O)SC: 11.0
- C/N=C(/CNC(C)=O)SC: 0.0

## C8H11F3O

- C=C[C@H](CF)OC/C=C\C(F)F: 8.4
- C=C[C@H](CF)OC/C=C/C(F)F: 0.0